## Conformers (calculated, gas phase, atoms numbered as in the SMILES, hydrogens last, machine-learned potential, ±0.1 kcal/mol)

### c1[nH]cc2cc3c(cc12)CCCC3

conformer  shape                    relative energy (kcal/mol)
1          differs in other angles  0.00
2          differs in other angles  0.99

### CC(=O)N[C@@]1(C)CNCN[C@H]1Oc1ccccc1

conformer  shape                                                                                                                                   relative energy (kcal/mol)
1          C1-C2-N4-C5 170°; C2-N4-C5-C6 71°; N10-C11-O12-C13 -77°; C11-O12-C13-C14 119°; N4 on C5 equatorial; C6 on C5 axial; O12 on C11 axial    0.00
2          C1-C2-N4-C5 -173°; C2-N4-C5-C6 -61°; N10-C11-O12-C13 -71°; C11-O12-C13-C14 -76°; N4 on C5 equatorial; C6 on C5 axial; O12 on C11 axial  1.07
3          C1-C2-N4-C5 -172°; C2-N4-C5-C6 -61°; N10-C11-O12-C13 -74°; C11-O12-C13-C14 5°; N4 on C5 equatorial; C6 on C5 axial; O12 on C11 axial    1.90
4          C1-C2-N4-C5 168°; C2-N4-C5-C6 71°; N10-C11-O12-C13 -77°; C11-O12-C13-C14 123°; N4 on C5 equatorial; C6 on C5 axial; O12 on C11 axial    2.43
5          C1-C2-N4-C5 -172°; C2-N4-C5-C6 -63°; N10-C11-O12-C13 -67°; C11-O12-C13-C14 166°; N4 on C5 equatorial; C6 on C5 axial; O12 on C11 axial  2.95

### NC[C@@H]1C[C@@H]1[SiH3]

conformer  shape                                relative energy (kcal/mol)
1          H7-N1-C2-C3 -83°; N1-C2-C3-C4 31°    0.00
2          H7-N1-C2-C3 -64°; N1-C2-C3-C4 156°   0.34
3          H7-N1-C2-C3 -180°; N1-C2-C3-C4 -84°  0.70
4          H7-N1-C2-C3 -63°; N1-C2-C3-C4 -81°   1.68
5          H7-N1-C2-C3 74°; N1-C2-C3-C4 34°     2.68